Geometry, computed (gas phase, Å, at the energy minimum):

41
C15H19ClN4O2
C 0.395 -1.716 2.894
H 3.983 -1.922 1.698
C -2.610 1.758 -2.836
C 1.831 3.573 -2.127
N 2.643 -2.519 3.133
H -3.363 -0.537 -0.505
C -3.578 0.655 -2.360
H -0.011 -3.070 5.135
H -2.912 2.728 -2.444
O 3.066 -4.031 5.251
N 1.751 -3.869 5.581
H -2.361 -1.087 -1.849
Cl -2.206 1.921 0.210
H -1.065 0.201 1.664
C 0.999 2.344 -2.377
H -0.612 -1.682 3.287
C -0.470 -0.141 -0.307
N 0.241 -0.876 -1.251
N -0.330 2.473 -2.138
H -3.936 0.048 -3.189
O 1.499 1.296 -2.768
H 0.706 -0.314 -1.959
C -2.781 -0.207 -1.361
H -0.781 0.632 -2.896
C -1.599 0.659 -0.929
C 2.951 -1.859 2.015
H 0.879 -1.539 -0.840
H 3.232 -3.532 4.419
C 1.017 -3.148 4.805
H 1.233 4.468 -1.980
C 1.374 -2.442 3.573
H -2.554 1.841 -3.919
H 2.371 -0.579 0.407
C 2.038 -1.119 1.281
H -4.447 1.095 -1.879
C -1.250 1.374 -2.251
C -0.328 -0.267 1.028
C 0.706 -1.046 1.712
H 2.501 3.714 -2.971
H -0.663 3.321 -1.715
H 2.439 3.401 -1.241
SMILES: CC(=O)N[C@@H]1CCC[C@@]1(Cl)/C(N)=C/c1ccnc(/C=N\O)c1

41
C15H19ClN4O2
C 1.388 0.915 -1.168
C 0.061 -2.292 0.452
H -0.337 -5.300 -2.678
H -0.831 4.456 4.259
O -1.174 4.884 3.472
C 0.184 2.721 0.089
H 2.254 -2.079 -0.761
N 2.435 -1.115 -0.496
C 0.497 2.083 -1.104
H 1.454 -0.595 2.098
H 0.589 2.379 1.028
C 1.331 -0.257 -0.502
H 0.245 -3.979 -3.683
C -0.836 3.759 -2.195
C -0.330 -4.218 -2.793
O 1.561 -3.790 -1.398
H 1.047 -2.706 0.651
H -0.662 -3.526 2.080
H -1.251 4.199 -3.093
C -1.053 4.522 1.308
H -1.670 5.410 1.217
C 0.364 -3.620 -1.597
Cl -1.396 -0.123 -0.151
H 0.177 0.623 2.085
C -0.659 3.832 0.074
H 2.239 1.035 -1.832
H -1.352 -3.866 -2.912
N -0.683 4.074 2.445
H -1.882 -2.484 1.359
N -1.172 4.354 -1.046
H 3.212 -0.741 -1.019
C 0.208 -0.753 0.394
C -0.838 -2.536 1.666
C -0.504 -1.397 2.649
H -1.412 -0.900 2.979
H 0.204 2.203 -3.239
C 0.401 -0.418 1.874
C -0.017 2.645 -2.277
N -0.423 -2.911 -0.753
H 0.007 -1.767 3.535
H -1.374 -2.725 -1.019
SMILES: CC(=O)N[C@@H]1CCC[C@@]1(Cl)/C(N)=C\c1ccnc(/C=N/O)c1

44
C13H24N4O3
O -1.802 -0.134 -0.668
N -0.554 0.058 -1.369
N -1.677 2.644 -0.778
H -3.929 1.945 -2.691
H 2.483 -3.677 1.910
C 0.772 -4.060 0.673
H 0.377 3.811 -1.724
H 2.627 -3.000 0.292
C 1.434 -1.833 1.664
H 2.273 0.523 -1.385
C -2.024 2.642 -2.082
H -4.031 3.260 -1.508
H 0.151 -4.804 2.457
C -0.340 2.392 -0.268
H -1.807 -1.080 -0.499
H 2.462 2.517 0.078
O -1.218 2.436 -2.985
C -0.732 -2.989 2.227
H 1.216 1.426 -2.487
C 0.270 0.989 -0.612
C -3.484 2.885 -2.369
O 0.966 0.923 1.708
H -3.562 3.593 -3.190
H 2.261 -1.274 2.103
H 2.704 3.150 -1.554
N -0.245 -4.261 1.699
H -0.418 2.442 0.814
H -1.456 -3.195 3.015
H 0.691 -1.440 -0.324
H -2.426 2.650 -0.110
H -0.823 0.526 -2.229
C 0.687 3.433 -0.751
C 0.369 -2.067 2.737
C 1.526 1.313 -1.446
C 1.931 -3.168 1.117
H 0.272 -3.627 -0.200
H 1.146 -5.034 0.358
H 0.849 -2.521 3.609
N 0.909 -1.031 0.570
C 0.727 0.301 0.682
H -1.279 -2.489 1.422
C 1.992 2.657 -0.896
H 0.756 4.270 -0.059
H -0.039 -1.105 3.049
SMILES: CC(=O)N[C@@H]1CCC[C@@]1(NO)C(=O)NC1CCNCC1

28
C7H14N2O4S
H -2.212 -0.887 1.113
O 2.640 1.334 1.633
N -1.073 0.164 -1.009
O 0.582 0.033 -2.547
N 2.489 0.015 -0.430
H 0.329 -1.253 -0.518
H 3.492 0.098 -0.365
H -0.532 1.925 1.035
H -0.108 -2.898 1.903
H -2.304 1.563 -2.747
H -1.927 0.624 -0.748
S 1.754 1.089 0.541
C -0.407 -0.631 -0.010
H -1.152 -1.941 2.935
H -1.731 -2.342 0.236
C -0.499 0.488 -2.193
C 0.292 0.185 1.101
O -0.586 1.158 1.620
C 0.593 -0.853 2.169
C -1.266 1.456 -3.051
H -0.772 2.424 -2.979
C -1.359 -1.497 0.811
C -0.535 -1.906 2.041
H -1.216 1.125 -4.084
H 1.567 -1.298 1.971
O 1.203 2.195 -0.196
H 0.636 -0.370 3.140
H 2.100 0.002 -1.373
SMILES: CC(=O)N[C@@H]1CCC[C@@]1(O)S(N)(=O)=O

28
C7H14N2O4S
H -1.991 -0.766 -1.068
C -0.668 1.716 1.607
N -1.196 0.946 0.627
O 0.732 -0.847 1.951
S 0.765 -1.398 0.631
H 1.736 -1.349 -2.038
H -1.931 0.306 0.873
H -0.566 -1.914 -2.427
H 2.886 -1.900 1.093
N 2.199 -2.155 0.399
C -1.355 -0.068 -1.612
O 1.934 0.779 -0.159
H -0.235 1.699 -1.033
H 1.473 0.319 -2.522
C 1.036 -0.520 -1.979
H -2.437 1.383 2.816
C -1.412 1.735 2.910
O -0.258 -2.307 0.198
H -0.462 -0.570 -3.553
O 0.370 2.350 1.444
H 2.070 -3.151 0.297
C -0.367 -0.849 -2.506
H 1.591 1.421 0.491
H -1.402 2.746 3.307
C -0.499 0.722 -0.620
H -0.875 1.086 3.601
H -2.001 0.600 -2.178
C 0.861 -0.016 -0.551
SMILES: CC(=O)N[C@@H]1CCC[C@]1(O)S(N)(=O)=O

58
C20H34N2O2
H -5.327 -2.004 2.542
C -4.264 -1.960 2.292
H 0.969 3.847 0.068
H -4.765 -2.648 0.345
C 2.994 1.956 -1.776
H -1.685 -1.758 2.839
H 2.916 1.468 -2.749
H 5.287 -0.498 0.356
H 6.336 -0.907 -1.023
H 4.505 3.474 -2.146
C -1.249 -3.250 -1.413
C -0.636 -0.922 -0.659
C -2.678 -3.001 -0.950
C -2.093 -0.778 3.088
H -3.919 -1.068 4.181
C 3.078 4.034 -0.551
C -0.559 -1.946 -1.787
C -2.719 -2.012 0.214
O 5.513 1.096 -2.499
H -1.711 -0.552 4.085
H -3.841 -2.922 2.599
H 2.065 2.775 0.926
H -1.231 -3.937 -2.260
H 2.861 5.097 -0.643
H 3.494 0.756 -0.108
H 0.936 2.477 -1.851
N 0.009 0.311 -1.080
C -3.625 -0.866 3.150
H -0.692 -3.730 -0.603
C 3.448 3.409 -1.902
H -1.828 1.365 0.328
C -2.223 0.458 0.790
H -3.284 0.655 0.947
H -2.090 -2.439 1.000
O 1.625 0.327 0.506
H -0.465 0.140 2.005
C 5.888 -0.096 -0.456
H -0.364 0.792 -1.881
H -2.641 -0.359 -1.121
C 1.860 3.230 -0.041
H -4.586 -0.918 0.423
H 3.908 3.933 0.146
H -3.142 -3.941 -0.644
C 1.091 0.842 -0.474
H -3.276 -2.607 -1.779
C -1.536 0.297 2.146
C -2.089 -0.679 -0.224
H 6.693 0.503 -0.034
H 2.885 3.879 -2.711
H -1.632 1.260 2.654
H -4.064 0.105 2.903
H -1.042 -1.521 -2.675
H 0.488 -2.118 -2.043
C -4.144 -1.855 0.770
N 3.890 1.191 -0.929
C 5.090 0.771 -1.400
H -0.057 -1.274 0.196
C 1.627 2.119 -1.085
SMILES: CC(=O)N[C@@H]1CCC[C@@H]1C(=O)N[C@@H]1CCC[C@@H]2CCCCCC[C@H]21